# Computed heats of reaction (gas phase, 298.15 K, from a machine-learned potential, ±3 kJ/mol)

reaction	reaction enthalpy (kJ/mol)
CC(C)(C)c1ccc2nc(CO)[nH]c2c1[N+](=O)[O-] + O (water) = CC(C)(C)c1ccc2nc(CO)[nH]c2c1 + O[N+](=O)[O-] (nitric acid)	100.9
CC(C)(C)c1ccc2nc(CO)[nH]c2c1Cl + Cl (hydrogen chloride) = CC(C)(C)c1ccc2nc(CO)[nH]c2c1 + ClCl (chlorine)	111.3
CC(C)(C)c1ccc2nc(C(O)Cl)[nH]c2c1 + Cl (hydrogen chloride) = CC(C)(C)c1ccc2nc(CO)[nH]c2c1 + ClCl (chlorine)	139.5
CC(C)(C)c1cc2[nH]c(CO)nc2cc1[N+](=O)[O-] + O (water) = CC(C)(C)c1ccc2nc(CO)[nH]c2c1 + O[N+](=O)[O-] (nitric acid)	99.1
CC(C)(C)c1ccc2nc(C=O)[nH]c2c1 + [H][H] (hydrogen) = CC(C)(C)c1ccc2nc(CO)[nH]c2c1	-63.3
CC (ethane) + CC(C)c1ccc2nc(CO)[nH]c2c1 = CC(C)(C)c1ccc2nc(CO)[nH]c2c1 + C (methane)	-15.4
CC(C)(C)c1cc(Cl)c2nc(CO)[nH]c2c1 + Cl (hydrogen chloride) = CC(C)(C)c1ccc2nc(CO)[nH]c2c1 + ClCl (chlorine)	120.3
CC(C)(CCl)c1ccc2nc(CO)[nH]c2c1 + Cl (hydrogen chloride) = CC(C)(C)c1ccc2nc(CO)[nH]c2c1 + ClCl (chlorine)	120.2
OC1CC(c2cccs2)CO1 = C1=CC(c2cccs2)CO1 + O (water)	66.4
Clc1ccc(C2C=COC2)s1 + Cl (hydrogen chloride) = C1=CC(c2cccs2)CO1 + ClCl (chlorine)	107.9
O=[N+]([O-])c1csc(C2C=COC2)c1 + O (water) = C1=CC(c2cccs2)CO1 + O[N+](=O)[O-] (nitric acid)	124.4
BrC1OCC(c2cccs2)C1Br = C1=CC(c2cccs2)CO1 + BrBr (bromine)	116.3
O=[N+]([O-])c1ccc(C2C=COC2)s1 + O (water) = C1=CC(c2cccs2)CO1 + O[N+](=O)[O-] (nitric acid)	114.4
ClC1OC=CC1c1cccs1 + Cl (hydrogen chloride) = C1=CC(c2cccs2)CO1 + ClCl (chlorine)	135.3
ClC1COCC1c1cccs1 = C1=CC(c2cccs2)CO1 + Cl (hydrogen chloride)	47.2
OC1COCC1c1cccs1 = C1=CC(c2cccs2)CO1 + O (water)	31.1